Computed enthalpies of homolysis (gas phase, 298.15 K, from a machine-learned potential, ±0.5 kcal/mol)

COC(=O)c1ncco1

bond	radicals formed	enthalpy of homolysis (kcal/mol)
C-H	COC(=O)c1nc[c]o1 + [H] (hydrogen atom)	121.5
C-H	COC(=O)c1n[c]co1 + [H] (hydrogen atom)	119.2
C-C	CO[C]=O + [c]1ncco1	108.9
C-O	C[O] (methoxy radical) + O=[C]c1ncco1	100.4
C-H	[CH2]OC(=O)c1ncco1 + [H] (hydrogen atom)	99.5
C-O	[CH3] (methyl radical) + [O]C(=O)c1ncco1	89.4

CNC(=O)C(N)P(C)C

bond	radicals formed	enthalpy of homolysis (kcal/mol)
N-H	C[N]C(=O)C(N)P(C)C + [H] (hydrogen atom)	110.2
C-N	C[NH] + CP(C)C(N)[C]=O	99.2
C-H	[CH2]P(C)C(N)C(=O)NC + [H] (hydrogen atom)	99.0
N-H	CNC(=O)C([NH])P(C)C + [H] (hydrogen atom)	98.7
C-N	[CH3] (methyl radical) + CP(C)C(N)C([NH])=O	98.2
C-H	[CH2]NC(=O)C(N)P(C)C + [H] (hydrogen atom)	92.9
C-H	CNC(=O)[C](N)P(C)C + [H] (hydrogen atom)	84.8
C-N	CNC(=O)[CH]P(C)C + [NH2] (amino radical)	80.7
C-C	CN[C]=O + CP(C)[CH]N	80.2
C-P	CNC(=O)C(N)[P]C + [CH3] (methyl radical)	74.9
C-P	CNC(=O)[CH]N + C[P]C	57.5

CNC(=O)C(N)Cl

bond	radicals formed	enthalpy of homolysis (kcal/mol)
N-H	C[N]C(=O)C(N)Cl + [H] (hydrogen atom)	107.6
N-H	CNC(=O)C([NH])Cl + [H] (hydrogen atom)	104.0
C-N	C[NH] + NC(Cl)[C]=O	99.9
C-N	[CH3] (methyl radical) + [NH]C(=O)C(N)Cl	96.5
C-H	[CH2]NC(=O)C(N)Cl + [H] (hydrogen atom)	94.3
C-H	CNC(=O)[C](N)Cl + [H] (hydrogen atom)	84.9
C-N	CNC(=O)[CH]Cl + [NH2] (amino radical)	83.6
C-C	CN[C]=O + N[CH]Cl	83.1
C-Cl	CNC(=O)[CH]N + [Cl] (chlorine atom)	69.9